Effects of one substituent, computed (isolated molecules, 298.15 K, ±0.5 kcal/mol):

Bond dissociation enthalpy:

substituent	molecule	product	bond dissociation enthalpy (kcal/mol)
4-methylphenyl	Cc1ccc(CC(C#N)CC=O)cc1	[CH2]c1ccc(C)cc1 + N#C[CH]CC=O	70.8
phenyl	N#CC(CC=O)Cc1ccccc1	N#C[CH]CC=O + [CH2]c1ccccc1	70.8
methoxycarbonyl	COC(=O)CC(C#N)CC=O	[CH2]C(=O)OC + N#C[CH]CC=O	77.4
acetamido	CC(=O)NCC(C#N)CC=O	[CH2]NC(C)=O + N#C[CH]CC=O	78.3
chloro	N#CC(CCl)CC=O	N#C[CH]CC=O + [CH2]Cl	79.5
tert-butyl	CC(C)(C)CC(C#N)CC=O	[CH2]C(C)(C)C + N#C[CH]CC=O	81.5
H	CC(C#N)CC=O	[CH3] + N#C[CH]CC=O	82.5

substituent	molecule	product	bond dissociation enthalpy (kcal/mol)
2-oxopropyl	COCNC(=O)NCC(C)=O	COC[NH] + CC(=O)CN[C]=O	95.1
benzyl	COCNC(=O)NCc1ccccc1	COC[NH] + O=[C]NCc1ccccc1	95.5
ethyl	CCNC(=O)NCOC	CCN[C]=O + COC[NH]	95.6
H	COCNC(N)=O	COC[NH] + N[C]=O	95.8
propargyl	C#CCNC(=O)NCOC	C#CCN[C]=O + COC[NH]	95.9
aminomethyl	COCNC(=O)NCN	COC[NH] + NCN[C]=O	96.1
carboxymethyl	COCNC(=O)NCC(=O)O	COC[NH] + O=[C]NCC(=O)O	96.9
silyl	COCNC(=O)N[SiH3]	COC[NH] + O=[C]N[SiH3]	97.1
chloromethyl	COCNC(=O)NCCl	COC[NH] + O=[C]NCCl	97.4
cyanomethyl	COCNC(=O)NCC#N	COC[NH] + N#CCN[C]=O	98.1

Deprotonation enthalpy:

substituent	molecule	product	deprotonation enthalpy (kcal/mol)
formyl	O=CCOC(=O)NCC(=O)O	O=C[CH-]OC(=O)NCC(=O)O	333.3
nitro	O=C(O)CNC(=O)OC[N+](=O)[O-]	O=C(O)CNC(=O)O[CH-][N+](=O)[O-]	338.8
acetyl	CC(=O)COC(=O)NCC(=O)O	CC(=O)[CH-]OC(=O)NCC(=O)O	339.9
methoxycarbonyl	COC(=O)COC(=O)NCC(=O)O	COC(=O)[CH-]OC(=O)NCC(=O)O	350.9
carboxy	O=C(O)CNC(=O)OCC(=O)O	O=C(O)[CH-]OC(=O)NCC(=O)O	356.6
methylsulfonyl	CS(=O)(=O)COC(=O)NCC(=O)O	CS(=O)(=O)[CH-]OC(=O)NCC(=O)O	357.3
cyano	N#CCOC(=O)NCC(=O)O	N#C[CH-]OC(=O)NCC(=O)O	358.0
carbamoyl	NC(=O)COC(=O)NCC(=O)O	NC(=O)[CH-]OC(=O)NCC(=O)O	364.5